Calculated electron affinities of radicals (isolated molecules, 298.15 K, ±0.02 eV)

radical	anion	electron affinity (eV)
COC#CC1CCC[N]1	COC#CC1CCC[N-]1	0.922
COB(O)n1cc(B([O])O)nn1	COB(O)n1cc(B([O-])O)nn1	3.370
COB(O)C1=NN=C[N]1	COB(O)c1nnc[n-]1	3.675
COB([O])c1nnc[nH]1	COB([O-])c1nnc[nH]1	3.735
COB([O])c1nnns1	COB([O-])c1nnns1	4.121
COB([O])n1cc(B(O)O)nn1	COB([O-])n1cc(B(O)O)nn1	4.130